**Deprotonation enthalpies (calculated, isolated molecules, 298.15 K, machine-learned potential, ±2 kJ/mol)**

COC(=O)c1c[nH]c2cc(C(F)(F)F)ccc12

ion formed: atom | deprotonation enthalpy (kJ/mol)
COC(=O)c1c[n-]c2cc(C(F)(F)F)ccc12: N | 1379

COC(=O)C1CC(C(C)(C)C)CO1

COC(=O)[C-]1CC(C(C)(C)C)CO1: C | 1563

COCc1cc(=O)[nH]c(=O)[nH]1

COCc1cc(=O)[nH]c(=O)[n-]1: N | 1398
COCc1cc(=O)[n-]c(=O)[nH]1: N | 1446

C=C(O)CBr

C=C([O-])CBr: O | 1453

CS(=O)(=O)c1cccc(CCC=O)c1

CS(=O)(=O)c1cccc(C[CH-]C=O)c1: C | 1456
[CH2-]S(=O)(=O)c1cccc(CCC=O)c1: C | 1513

CS(=O)(=O)CC(O)C(F)(F)F

CS(=O)(=O)CC([O-])C(F)(F)F: O | 1431
CS(=O)(=O)[CH-]C(O)C(F)(F)F: C | 1464
[CH2-]S(=O)(=O)CC(O)C(F)(F)F: C | 1467

CC(=O)Oc1cnn[nH]1

CC(=O)Oc1cnn[n-]1: N | 1389
[CH2-]C(=O)Oc1cnn[nH]1: C | 1450